**Geometry (calculated, isolated molecules, Å, at the energy minimum)**

CC(=O)[C@H]1C[C@@H](C(N)=O)OC1=O, C7H9NO4:

21
C7H9NO4
C -3.319 -0.244 -0.314
C -1.925 -0.776 -0.454
O -1.619 -1.644 -1.237
C -0.871 -0.152 0.461
C 0.455 -0.888 0.518
C 1.450 0.248 0.744
C 2.816 -0.057 0.165
N 3.176 0.671 -0.911
O 3.487 -0.939 0.664
O 0.860 1.402 0.118
C -0.478 1.237 -0.034
O -1.176 2.090 -0.493
H -3.303 0.841 -0.409
H -3.696 -0.484 0.682
H -3.962 -0.688 -1.067
H -1.309 -0.008 1.452
H 0.514 -1.638 1.300
H 0.636 -1.372 -0.441
H 1.582 0.466 1.804
H 4.078 0.505 -1.319
H 2.604 1.430 -1.229

Rotational constants (GHz): 1.842, 0.590, 0.506

CC(=O)[C@H]1C[C@@H](C)C(=O)O1, C7H10O3:

20
C7H10O3
C 2.347 -0.042 -1.599
C 1.063 0.700 -1.820
O 0.660 1.032 -2.912
C 0.197 1.006 -0.613
C -0.935 -0.011 -0.446
C -1.182 0.043 1.054
C -1.771 -1.199 1.691
C 0.198 0.375 1.595
O 0.621 0.209 2.698
O 0.955 0.923 0.602
H 3.017 0.560 -0.987
H 2.801 -0.266 -2.558
H 2.160 -0.960 -1.042
H -0.194 2.018 -0.719
H -1.796 0.241 -1.058
H -0.586 -1.007 -0.729
H -1.805 0.913 1.286
H -1.157 -2.070 1.469
H -2.776 -1.382 1.315
H -1.816 -1.084 2.772

Rotational constants (GHz): 2.539, 0.899, 0.756

CC(=O)[C@H]1C[C@H](C=O)C(=O)O1, C7H8O4:

19
C7H8O4
C 1.041 2.139 -1.476
C 0.568 0.723 -1.634
O 1.068 -0.061 -2.407
C -0.636 0.286 -0.795
C -0.562 -1.166 -0.333
C 0.042 -1.037 1.052
C -0.487 -2.001 2.093
O -1.247 -2.898 1.832
C -0.275 0.393 1.470
O -0.171 0.876 2.558
O -0.725 1.087 0.397
H 0.201 2.828 -1.568
H 1.796 2.352 -2.225
H 1.449 2.286 -0.476
H -1.531 0.495 -1.382
H 0.029 -1.760 -1.022
H -1.556 -1.603 -0.256
H 1.133 -1.124 1.053
H -0.136 -1.817 3.119

Rotational constants (GHz): 1.968, 0.799, 0.627

CC(=O)[C@H]1C[C@H](C=O)OC1=O, C7H8O4:

19
C7H8O4
C 2.804 0.780 0.232
C 1.544 0.379 -0.474
O 1.523 -0.177 -1.547
C 0.235 0.694 0.258
C -0.994 0.521 -0.617
C -1.379 -0.932 -0.361
C -2.866 -1.200 -0.355
O -3.633 -0.593 -1.058
O -0.872 -1.264 0.945
C 0.061 -0.367 1.341
O 0.646 -0.459 2.378
H 2.868 1.869 0.253
H 2.771 0.438 1.266
H 3.666 0.372 -0.286
H 0.318 1.663 0.744
H -0.786 0.695 -1.667
H -1.800 1.179 -0.298
H -0.906 -1.601 -1.084
H -3.201 -1.996 0.329

Rotational constants (GHz): 2.076, 0.780, 0.632

CC(=O)[C@H]1C[C@H](Cl)C(=O)O1, C6H7ClO3:

17
C6H7ClO3
C 0.505 2.457 0.602
C -0.419 1.582 -0.190
O -1.107 1.983 -1.101
C -0.518 0.115 0.193
C -0.596 -0.827 -1.005
C 0.004 -2.093 -0.435
Cl -1.215 -3.045 0.460
C 1.003 -1.566 0.589
O 1.955 -2.119 1.044
O 0.648 -0.299 0.928
H 0.278 2.376 1.664
H 0.404 3.483 0.265
H 1.531 2.113 0.478
H -1.388 -0.004 0.845
H -1.605 -0.948 -1.385
H 0.040 -0.451 -1.806
H 0.479 -2.758 -1.146

Rotational constants (GHz): 2.042, 0.768, 0.618

CC(=O)[C@H]1C[C@@H](Cl)C(=O)O1, C6H7ClO3:

17
C6H7ClO3
C -1.227 -1.884 0.426
C -0.500 -0.803 1.166
O 0.044 -0.967 2.234
C -0.490 0.606 0.569
C 0.910 1.217 0.490
C 1.330 0.861 -0.919
Cl 2.049 -0.774 -0.996
C 0.005 0.795 -1.673
O -0.178 0.865 -2.847
O -0.998 0.626 -0.773
H -1.200 -2.796 1.013
H -0.762 -2.046 -0.546
H -2.256 -1.579 0.237
H -1.165 1.209 1.175
H 0.847 2.301 0.578
H 1.566 0.828 1.262
H 2.024 1.543 -1.395

Rotational constants (GHz): 1.590, 1.026, 0.871